# Geometry and vibrations (calculated, gas phase, Å, at the energy minimum)

## Nc1nc(NO)c(Cl)c(NC(=O)[C@@H]2CC[C@H]3CCCCO[C@@H]3C2)n1, C15H22ClN5O3

Harmonic vibrations (cm^-1): 10, 22, 37, 55, 82, 94, 99, 116, 143, 157, 164, 188, 205, 226, 240, 255, 263, 280, 291, 302, 309, 346, 363, 376, 400, 402, 411, 429, 441, 457, 488, 493, 505, 530, 546, 564, 590, 637, 664, 691, 709, 737, 742, 760, 765, 790, 794, 798, 824, 861, 877, 911, 922, 949, 983, 996, 1014, 1021, 1033, 1063, 1068, 1073, 1100, 1106, 1114, 1130, 1144, 1153, 1168, 1173, 1180, 1188, 1206, 1233, 1249, 1269, 1280, 1289, 1306, 1309, 1314, 1325, 1342, 1356, 1360, 1365, 1370, 1378, 1391, 1394, 1401, 1412, 1426, 1430, 1434, 1479, 1487, 1488, 1491, 1497, 1497, 1504, 1506, 1515, 1533, 1570, 1626, 1639, 1656, 1760, 2927, 2997, 2998, 3008, 3015, 3029, 3038, 3044, 3048, 3059, 3066, 3070, 3078, 3078, 3090, 3100, 3115, 3575, 3582, 3602, 3604, 3732
Zero-point energy: 10.413 eV
Entropy at 298.15 K (vibrations below 60 cm^-1 counted as 60): 646.6 J/(mol K)
Rotational constants (GHz): 0.410, 0.110, 0.092

46
C15H22ClN5O3
N -1.366 1.660 2.557
C -2.214 1.905 1.521
N -3.263 2.692 1.780
C -4.067 2.947 0.748
N -5.186 3.682 1.017
O -5.163 4.380 2.236
C -3.815 2.445 -0.529
Cl -4.867 2.834 -1.840
C -2.692 1.635 -0.682
N -2.423 1.098 -1.920
C -1.310 0.445 -2.460
O -1.402 0.059 -3.605
C -0.067 0.255 -1.630
C 1.171 0.211 -2.521
C 2.417 -0.028 -1.678
C 2.312 -1.310 -0.851
C 3.600 -1.590 -0.077
C 3.666 -3.007 0.496
C 2.957 -3.205 1.837
C 1.679 -2.395 2.002
O 0.864 -2.367 0.843
C 1.068 -1.225 0.027
C -0.180 -1.040 -0.816
N -1.893 1.356 0.351
H -0.746 0.879 2.444
H -1.724 1.834 3.478
H -5.494 4.302 0.283
H -4.377 4.005 2.673
H -3.144 1.228 -2.615
H 0.013 1.084 -0.927
H 1.054 -0.588 -3.254
H 1.260 1.143 -3.082
H 2.577 0.821 -1.003
H 3.297 -0.085 -2.321
H 2.155 -2.147 -1.542
H 3.736 -0.843 0.712
H 4.434 -1.453 -0.770
H 4.709 -3.306 0.613
H 3.234 -3.687 -0.240
H 2.735 -4.265 1.965
H 3.623 -2.924 2.658
H 1.922 -1.366 2.290
H 1.074 -2.824 2.801
H 1.175 -0.345 0.683
H -0.289 -1.891 -1.492
H -1.050 -1.006 -0.162

## Nc1nc(NS(=O)(=O)c2nc(NCCO)n[nH]2)sc1F, C7H10FN7O3S2

Harmonic vibrations (cm^-1): 16, 22, 28, 54, 65, 94, 105, 117, 157, 174, 193, 214, 236, 249, 265, 278, 298, 305, 338, 367, 395, 406, 444, 451, 464, 519, 528, 547, 563, 574, 590, 603, 634, 654, 672, 696, 710, 719, 732, 738, 769, 863, 928, 980, 1003, 1047, 1062, 1090, 1113, 1142, 1149, 1177, 1200, 1250, 1258, 1272, 1294, 1301, 1347, 1359, 1386, 1406, 1427, 1452, 1456, 1480, 1487, 1504, 1509, 1558, 1568, 1625, 1641, 1695, 3012, 3027, 3093, 3109, 3551, 3562, 3646, 3658, 3669, 3712
Zero-point energy: 5.769 eV
Entropy at 298.15 K (vibrations below 60 cm^-1 counted as 60): 599.3 J/(mol K)
Rotational constants (GHz): 0.372, 0.187, 0.150

30
C7H10FN7O3S2
N 1.399 4.112 -1.978
C 0.319 3.252 -2.103
N -0.564 3.131 -1.053
C -1.459 2.231 -1.311
N -2.499 1.989 -0.403
S -3.080 0.485 -0.129
O -4.006 0.612 0.933
O -3.413 -0.081 -1.393
C -1.687 -0.439 0.408
N -0.942 -0.198 1.466
C 0.005 -1.176 1.375
N 0.973 -1.325 2.317
C 2.206 -2.057 2.050
C 2.041 -3.574 1.992
O 1.763 -4.074 0.704
N -0.129 -1.983 0.321
N -1.227 -1.480 -0.290
S -1.346 1.431 -2.836
C 0.046 2.416 -3.133
F 0.747 2.291 -4.261
H 1.794 4.399 -2.858
H 1.193 4.898 -1.383
H -2.412 2.542 0.441
H 1.048 -0.525 2.919
H 2.877 -1.812 2.871
H 2.672 -1.723 1.118
H 1.275 -3.871 2.716
H 2.982 -4.033 2.291
H 1.015 -3.574 0.354
H -1.590 -1.866 -1.144

## Nc1nc(OC(=O)ONc2nnsn2)c(F)c(OC(F)(F)F)n1, C7H3F4N7O4S

Harmonic vibrations (cm^-1): 17, 20, 25, 49, 55, 68, 80, 89, 117, 136, 218, 224, 233, 245, 258, 276, 316, 323, 327, 364, 378, 393, 443, 487, 502, 515, 538, 550, 598, 615, 621, 634, 662, 668, 714, 728, 747, 759, 778, 783, 798, 818, 820, 864, 895, 903, 995, 1059, 1062, 1082, 1113, 1165, 1217, 1222, 1262, 1264, 1274, 1277, 1305, 1336, 1465, 1498, 1504, 1514, 1567, 1627, 1647, 1703, 1850, 3514, 3620, 3754
Zero-point energy: 3.878 eV
Entropy at 298.15 K (vibrations below 60 cm^-1 counted as 60): 612.3 J/(mol K)
Rotational constants (GHz): 0.420, 0.123, 0.101

26
C7H3F4N7O4S
N 3.136 1.684 -2.437
C 2.142 1.383 -1.568
N 1.122 0.657 -2.035
C 0.148 0.429 -1.181
O -0.935 -0.268 -1.667
C -1.189 -1.438 -1.060
O -0.532 -1.980 -0.227
O -2.328 -1.909 -1.616
N -2.770 -3.091 -0.994
C -3.264 -2.842 0.288
N -3.383 -3.915 1.129
N -3.915 -3.547 2.250
S -4.226 -1.927 2.203
N -3.671 -1.669 0.701
C 0.142 0.897 0.117
F -0.865 0.671 0.952
C 1.271 1.616 0.495
O 1.285 2.052 1.781
C 2.350 2.782 2.240
F 2.498 3.917 1.579
F 3.483 2.104 2.186
F 2.083 3.059 3.501
N 2.264 1.865 -0.322
H 3.992 2.042 -2.058
H 3.161 1.180 -3.302
H -2.001 -3.752 -0.956